Enthalpies of isomers of C4H6ClNOS, calculated (isolated molecules, 298.15 K, ±0.18 kcal/mol)

isomer,enthalpy above the lowest of these (kcal/mol)
O=C(CCCl)/N=C/S,0.1
O=C(CCCl)/N=C\S,0.0